## Calculated reaction thermochemistry (gas phase, 298.15 K, from a machine-learned potential, ±0.02 eV)

reaction	ΔH (eV)
C=Cc1csc(Br)n1 + O → CC(O)c1csc(Br)n1	-0.410